Reaction enthalpies from bond strengths (calculated, gas phase, 298.15 K, bond dissociation enthalpies in kJ/mol, from a machine-learned potential, ±2 kJ/mol)

CC=COCc1ccc(F)cc1 + hydrogen fluoride (F) -> FCc1ccc(F)cc1 + CC=CO
Broken: C-O in CC=COCc1ccc(F)cc1 202.2, F-H in hydrogen fluoride (F) 570.3
Formed: C-F in FCc1ccc(F)cc1 413.8, O-H in CC=CO 340.0
ΔH = 772.5 - 753.8 = 18.7 kJ/mol

NC(=O)c1ccc(N)cc1 + chloromethane (CCl) -> Cc1cc(N)ccc1C(N)=O + hydrogen chloride (Cl)
Broken: C-H in NC(=O)c1ccc(N)cc1 462.9, C-Cl in chloromethane (CCl) 349.7
Formed: C-C in Cc1cc(N)ccc1C(N)=O 418.5, H-Cl in hydrogen chloride (Cl) 431.1
ΔH = 812.6 - 849.6 = -37.0 kJ/mol